## Bond lengths and angles (calculated, gas phase, atoms numbered as in the SMILES, hydrogens last)

### CO[C@](O)(CC1CC1)C(C)(C)C

bond,length (Å)
C1-O2,1.417
O2-C3,1.415
C3-O4,1.416
C3-C5,1.532
C5-C6,1.508
C6-C7,1.502
C7-C8,1.504
C3-C9,1.554
C9-C10,1.529
C9-C11,1.534
C9-C12,1.528
C8-C6,1.503
C1-H13,1.092
C1-H14,1.086
C1-H15,1.090
O4-H16,0.960
C5-H17,1.090
C5-H18,1.091
C6-H19,1.082
C7-H20,1.081
C7-H21,1.079
C8-H22,1.080
C8-H23,1.080
C10-H24,1.087
C10-H25,1.091
C10-H26,1.088
C11-H27,1.090
C11-H28,1.089
C11-H29,1.092
C12-H30,1.090
C12-H31,1.089
C12-H32,1.091

angle,value (degrees)
C1-O2-C3,115.7
O2-C3-O4,110.0
O2-C3-C5,111.7
O2-C3-C9,105.2
O4-C3-C5,102.7
O4-C3-C9,110.4
C5-C3-C9,116.9
C3-C5-C6,116.7
C5-C6-C7,118.1
C5-C6-C8,120.8
C7-C6-C8,60.1
C6-C7-C8,60.0
C7-C8-C6,60.0
C3-C9-C10,111.9

### C=C[C@H](COC)N/C=C\CCl

bond,length (Å)
C1=C2,1.331
C2-C3,1.498
C3-C4,1.517
C4-O5,1.408
O5-C6,1.410
C3-N7,1.456
N7-C8,1.380
C8=C9,1.343
C9-C10,1.481
C10-Cl11,1.823
C1-H12,1.080
C1-H13,1.082
C2-H14,1.085
C3-H15,1.097
C4-H16,1.095
C4-H17,1.097
C6-H18,1.094
C6-H19,1.086
C6-H20,1.094
N7-H21,1.012
C8-H22,1.082
C9-H23,1.079
C10-H24,1.083
C10-H25,1.088

angle,value (degrees)
C1-C2-C3,123.8
C2-C3-C4,109.7
C2-C3-N7,110.9
C4-C3-N7,107.6
C3-C4-O5,108.1
C4-O5-C6,111.8
C3-N7-C8,118.6
N7-C8-C9,124.7
C8-C9-C10,122.1
C9-C10-Cl11,112.7